## Calculated bond dissociation enthalpies (isolated molecules, 298.15 K, some bonds left out, machine-learned potential, ±2 kJ/mol)

### CC(=O)NC1CCC(C(F)(F)F)C(C(C)=O)C1

bond: radicals formed | bond dissociation enthalpy (kJ/mol)
C-C: CC(=O)NC1C[CH]C(C(F)(F)F)CC1 + C[C]=O | 345.0
C-C: CC(=O)NC1CCC(C(F)(F)F)C([C]=O)C1 + [CH3] | 364.3
C-C: [CH3] + CC(=O)C1CC(N[C]=O)CCC1C(F)(F)F | 373.3
C-H: CC(=O)NC1CCC(C(F)(F)F)[C](C(C)=O)C1 + [H] | 380.9
C-H: CC(=O)N[C]1CCC(C(F)(F)F)C(C(C)=O)C1 + [H] | 399.3
C-H: [CH2]C(=O)C1CC(NC(C)=O)CCC1C(F)(F)F + [H] | 405.3
C-N: CC([NH])=O + CC(=O)C1C[CH]CCC1C(F)(F)F | 407.0
C-N: C[C]=O + CC(=O)C1CC([NH])CCC1C(F)(F)F | 408.7
C-H: CC(=O)NC1CC[C](C(F)(F)F)C(C(C)=O)C1 + [H] | 412.0
C-H: [CH2]C(=O)NC1CCC(C(F)(F)F)C(C(C)=O)C1 + [H] | 413.8
C-C: CC(=O)NC1CC[CH]C(C(C)=O)C1 + F[C](F)F | 417.9
C-H: CC(=O)NC1C[CH]C(C(F)(F)F)C(C(C)=O)C1 + [H] | 418.0
C-H: CC(=O)NC1[CH]C(C(C)=O)C(C(F)(F)F)CC1 + [H] | 420.6
C-H: CC(=O)NC1[CH]CC(C(F)(F)F)C(C(C)=O)C1 + [H] | 421.0
N-H: CC(=O)[N]C1CCC(C(F)(F)F)C(C(C)=O)C1 + [H] | 452.5
C-F: CC(=O)NC1CCC([C](F)F)C(C(C)=O)C1 + [F] | 535.9

### N#CC(N)(O)CC=O

C-C: N#C[C](N)O + [CH2]C=O | 296.9
C-N: N#C[C](O)CC=O + [NH2] | 329.1
C-O: N#C[C](N)CC=O + [OH] | 343.6
C-C: [CH2]C(N)(O)C#N + [CH]=O | 360.9
C-H: N#CC(N)(O)C[C]=O + [H] | 381.4
C-H: N#CC(N)(O)[CH]C=O + [H] | 397.4
N-H: N#CC([NH])(O)CC=O + [H] | 439.3
C-C: [C]#N + N[C](O)CC=O | 458.8
O-H: N#CC(N)([O])CC=O + [H] | 462.0

### C=CNC(C=C)[Si](C)(C)C

C-N: C=C[NH] + C=C[CH][Si](C)(C)C | 228.7
C-Si: C=C[CH]NC=C + C[Si](C)C | 278.0
C-H: C=CN[C](C=C)[Si](C)(C)C + [H] | 327.5
N-H: C=C[N]C(C=C)[Si](C)(C)C + [H] | 345.3
C-C: C=CN[CH][Si](C)(C)C + [CH]=C | 361.7
C-Si: C=CNC(C=C)[Si](C)C + [CH3] | 390.2
C-N: [CH]=C + C=CC([NH])[Si](C)(C)C | 397.0
C-H: [CH2][Si](C)(C)C(C=C)NC=C + [H] | 423.7
C-H: C=[C]NC(C=C)[Si](C)(C)C + [H] | 447.0
C-H: C=[C]C(NC=C)[Si](C)(C)C + [H] | 448.5
C-H: [CH]=CC(NC=C)[Si](C)(C)C + [H] | 466.6
C-H: [CH]=CNC(C=C)[Si](C)(C)C + [H] | 474.2

### COCC(=O)NCOC(C)=O

C-O: C[O] + [CH2]C(=O)NCOC(C)=O | 344.5
C-O: [CH3] + CC(=O)OCNC(=O)C[O] | 351.7
C-O: [CH2]NC(=O)COC + CC([O])=O | 357.0
C-C: [CH2]OC + CC(=O)OCN[C]=O | 358.3
C-H: CO[CH]C(=O)NCOC(C)=O + [H] | 370.5
C-C: COCC(=O)NCO[C]=O + [CH3] | 396.9
C-H: [CH2]OCC(=O)NCOC(C)=O + [H] | 406.7
C-H: COCC(=O)N[CH]OC(C)=O + [H] | 412.1
C-H: [CH2]C(=O)OCNC(=O)COC + [H] | 412.2
C-O: COCC(=O)NC[O] + C[C]=O | 420.6
C-N: COC[C]=O + CC(=O)OC[NH] | 421.6
C-N: COCC([NH])=O + [CH2]OC(C)=O | 427.9
N-H: COCC(=O)[N]COC(C)=O + [H] | 476.5

### COC(=O)c1c[nH]c(Cl)n1

C-O: [CH3] + [O]C(=O)c1c[nH]c(Cl)n1 | 369.1
N-H: COC(=O)C1=C[N]C(Cl)=N1 + [H] | 395.2
C-Cl: COC(=O)c1c[nH][c]n1 + [Cl] | 413.4
C-H: [CH2]OC(=O)c1c[nH]c(Cl)n1 + [H] | 414.7
C-O: C[O] + O=[C]c1c[nH]c(Cl)n1 | 420.0
C-C: CO[C]=O + Clc1n[c]c[nH]1 | 469.8
C-H: COC(=O)c1[c][nH]c(Cl)n1 + [H] | 510.1

### CC(=O)COc1cccc(C(C)(C)C)c1

C-O: [CH2]C(C)=O + CC(C)(C)c1cccc([O])c1 | 249.9
C-C: C[C](C)c1cccc(OCC(C)=O)c1 + [CH3] | 317.4
C-C: C[C]=O + [CH2]Oc1cccc(C(C)(C)C)c1 | 337.3
C-H: CC(=O)[CH]Oc1cccc(C(C)(C)C)c1 + [H] | 362.3
C-C: [CH3] + CC(C)(C)c1cccc(OC[C]=O)c1 | 362.5
C-H: [CH2]C(=O)COc1cccc(C(C)(C)C)c1 + [H] | 401.5
C-C: CC(=O)COc1c[c]ccc1 + C[C](C)C | 414.1
C-O: CC(=O)C[O] + CC(C)(C)c1c[c]ccc1 | 424.6
C-H: [CH2]C(C)(C)c1cccc(OCC(C)=O)c1 + [H] | 428.8
C-H: CC(=O)COc1[c]c(C(C)(C)C)ccc1 + [H] | 465.3
C-H: CC(=O)COc1c[c]cc(C(C)(C)C)c1 + [H] | 470.3
C-H: CC(=O)COc1cc[c]c(C(C)(C)C)c1 + [H] | 470.3
C-H: CC(=O)COc1[c]ccc(C(C)(C)C)c1 + [H] | 474.8

### O=C(Nc1ncncc1B(O)O)c1ccon1

C-N: O=[C]c1ccon1 + [NH]c1ncncc1B(O)O | 407.6
C-C: O=[C]Nc1ncncc1B(O)O + [c]1ccon1 | 449.3
C-H: O=C(Nc1ncn[c]c1B(O)O)c1ccon1 + [H] | 451.0
C-H: O=C(Nc1n[c]ncc1B(O)O)c1ccon1 + [H] | 455.2
N-H: O=C([N]c1ncncc1B(O)O)c1ccon1 + [H] | 460.0
O-H: [O]B(O)c1cncnc1NC(=O)c1ccon1 + [H] | 472.2
C-N: [NH]C(=O)c1ccon1 + OB(O)c1[c]ncnc1 | 477.0
C-B: O=C(Nc1[c]cncn1)c1ccon1 + O[B]O | 488.9
C-H: O=C(Nc1ncncc1B(O)O)c1c[c]on1 + [H] | 501.4
C-H: O=C(Nc1ncncc1B(O)O)c1[c]con1 + [H] | 515.7

### C=CNC(S)C=C

C-S: C=C[CH]NC=C + [SH] | 224.7
C-N: C=C[NH] + C=C[CH]S | 230.6
C-H: C=CN[C](S)C=C + [H] | 335.7
N-H: C=C[N]C(S)C=C + [H] | 363.4
S-H: C=CNC([S])C=C + [H] | 367.8
C-C: C=CN[CH]S + [CH]=C | 375.5
C-N: [CH]=C + C=CC([NH])S | 413.9
C-H: C=[C]NC(S)C=C + [H] | 452.1
C-H: C=[C]C(S)NC=C + [H] | 458.9
C-H: [CH]=CC(S)NC=C + [H] | 465.9
C-H: [CH]=CNC(S)C=C + [H] | 478.8